# Electron affinities of radicals (computed, isolated molecules, 298.15 K, ±0.7 kcal/mol)

{"radical": "[CH2]C(=O)c1cccc(S(=O)(=O)NCS(C)(=O)=O)c1", "anion": "[CH2-]C(=O)c1cccc(S(=O)(=O)NCS(C)(=O)=O)c1", "electron_affinity_kcal_per_mol": 61.6}
{"radical": "CC(=O)c1cccc(S(=O)(=O)[N]CS(C)(=O)=O)c1", "anion": "CC(=O)c1cccc(S(=O)(=O)[N-]CS(C)(=O)=O)c1", "electron_affinity_kcal_per_mol": 93.1}
{"radical": "CC(=O)c1cccc(S(=O)(=O)N[CH]S(C)(=O)=O)c1", "anion": "CC(=O)c1cccc(S(=O)(=O)N[CH-]S(C)(=O)=O)c1", "electron_affinity_kcal_per_mol": 58.8}
{"radical": "[CH2]S(=O)(=O)CNS(=O)(=O)c1cccc(C(C)=O)c1", "anion": "[CH2-]S(=O)(=O)CNS(=O)(=O)c1cccc(C(C)=O)c1", "electron_affinity_kcal_per_mol": 70.0}